# Heats of reaction (calculated, isolated molecules, 298.15 K, from a machine-learned potential, ±0.6 kcal/mol)

reaction	heat of reaction (kcal/mol)	Gibbs energy of reaction (kcal/mol)
N#CCCOB(O)O + C → CC#N + CCOB(O)O	0.7	-0.7
C#CCN(C)C(=O)CC(C)(C)C + ClCl → C#CC(Cl)N(C)C(=O)CC(C)(C)C + Cl	-29.0	-28.4
N#CC(N)C(=O)NCCl + O → NC(=O)C(N)C(=O)NCCl	-28.0	-15.8